A relaxed molecule, calculated positions (Å). Atoms in the order of the SMILES, hydrogens last

O=[N+]([O-])c1cccc(C(F)(F)F)c1:

Double bond: O1=N2
Aromatic bonds: C4:C5, C4:C13, C5:C6, C6:C7, C7:C8, C8:C13

atom x y z
O1 2.817 1.948 1.283
N2 2.308 1.505 0.265
O3 2.747 1.657 -0.865
C4 1.067 0.729 0.411
C5 0.532 0.559 1.679
C6 -0.639 -0.174 1.807
C7 -1.251 -0.721 0.685
C8 -0.686 -0.536 -0.571
C9 -1.362 -1.091 -1.794
F10 -0.475 -1.499 -2.703
F11 -2.146 -2.130 -1.497
F12 -2.134 -0.170 -2.384
C13 0.483 0.197 -0.725
H14 1.032 0.993 2.530
H15 -1.076 -0.320 2.784
H16 -2.159 -1.297 0.785
H17 0.939 0.351 -1.690